Computed electron affinities of radicals (isolated molecules, 298.15 K, from a machine-learned potential, ±2 kJ/mol)

| radical | anion | electron affinity (kJ/mol) |
| --- | --- | --- |
| [CH2]C(=O)NC=CC1CC1C(=O)OC | [CH2-]C(=O)NC=CC1CC1C(=O)OC | 194 |
| O=C(O)[CH]CCC(F)Cl | O=C(O)[CH-]CCC(F)Cl | 206 |
| COC(=O)[C]1CC1C=CNC(C)=O | COC(=O)[C-]1CC1C=CNC(C)=O | 221 |
| COC(=O)C1CC1C=C[N]C(C)=O | COC(=O)C1CC1C=C[N-]C(C)=O | 240 |
| COC(=O)[CH]Bc1ccc(C(F)(F)F)cc1 | COC(=O)[CH-]Bc1ccc(C(F)(F)F)cc1 | 314 |
| [O]C(=O)CCCC(F)Cl | O=C([O-])CCCC(F)Cl | 362 |